Bond lengths and angles of CC[C@@]1(N[C@@H](C)c2cnnc(O)c2)C[C@H](C(=O)O)CCN1 (calculated, isolated molecules, atoms numbered as in the SMILES, hydrogens last):

| bond | length (Å) |
| --- | --- |
| C1-C2 | 1.524 |
| C2-C3 | 1.536 |
| C3-N4 | 1.459 |
| N4-C5 | 1.456 |
| C5-C6 | 1.525 |
| C5-C7 | 1.517 |
| C7:C8 | 1.409 |
| C8:N9 | 1.320 |
| N9:N10 | 1.340 |
| N10:C11 | 1.318 |
| C11-O12 | 1.345 |
| C11:C13 | 1.401 |
| C3-C14 | 1.532 |
| C14-C15 | 1.532 |
| C15-C16 | 1.505 |
| C16=O17 | 1.203 |
| C16-O18 | 1.352 |
| C15-C19 | 1.520 |
| C19-C20 | 1.517 |
| C20-N21 | 1.463 |
| N21-C3 | 1.474 |
| C13:C7 | 1.372 |
| C1-H22 | 1.089 |
| C1-H23 | 1.089 |
| C1-H24 | 1.089 |
| C2-H25 | 1.090 |
| C2-H26 | 1.093 |
| N4-H27 | 1.013 |
| C5-H28 | 1.092 |
| C6-H29 | 1.091 |
| C6-H30 | 1.088 |
| C6-H31 | 1.089 |
| C8-H32 | 1.082 |
| O12-H33 | 0.965 |
| C13-H34 | 1.082 |
| C14-H35 | 1.093 |
| C14-H36 | 1.087 |
| C15-H37 | 1.094 |
| O18-H38 | 0.965 |
| C19-H39 | 1.090 |
| C19-H40 | 1.090 |
| C20-H41 | 1.089 |
| C20-H42 | 1.099 |
| N21-H43 | 1.012 |

| angle | value (degrees) |
| --- | --- |
| C1-C2-C3 | 115.4 |
| C2-C3-N4 | 109.7 |
| C2-C3-C14 | 112.0 |
| C2-C3-N21 | 112.2 |
| N4-C3-C14 | 105.1 |
| N4-C3-N21 | 110.7 |
| C14-C3-N21 | 107.0 |
| C3-N4-C5 | 121.1 |
| N4-C5-C6 | 107.9 |
| N4-C5-C7 | 116.3 |
| C6-C5-C7 | 109.6 |
| C5-C7-C8 | 121.6 |
| C5-C7-C13 | 122.1 |
| C8-C7-C13 | 116.3 |